Calculated enthalpies of isomers of C6H8FN3O (gas phase, 298.15 K, ±0.2 kcal/mol):

isomer: relative enthalpy (kcal/mol)
OC[C@H]1Cc2nn[nH]c2[C@@H]1F: 0.0
OC[C@H]1Cc2nn[nH]c2[C@H]1F: 0.0